Reaction enthalpies from bond strengths, computed (gas phase, 298.15 K, bond dissociation enthalpies in kcal/mol, ±0.5 kcal/mol):

CON(CC(C)=O)C(=O)O + O -> CON(O)C(=O)O + CC(C)=O: ΔH 38.4 kcal/mol
  broken: N-C in CON(CC(C)=O)C(=O)O 67.6, O-H in O 118.6
  formed: N-O in CON(O)C(=O)O 51.4, C-H in CC(C)=O 96.4

O=CC(C=CC1CO1)C(F)(F)F + N -> NC(C=O)C=CC1CO1 + FC(F)F: ΔH 10.1 kcal/mol
  broken: C-C in O=CC(C=CC1CO1)C(F)(F)F 74.3, N-H in N 107.2
  formed: C-N in NC(C=O)C=CC1CO1 64.8, C-H in FC(F)F 106.6

C=CN1CC(CC)CC1=O + OO -> C=C(O)N1CC(CC)CC1=O + O: ΔH -71.2 kcal/mol
  broken: C-H in C=CN1CC(CC)CC1=O 111.7, O-O in OO 50.1
  formed: C-O in C=C(O)N1CC(CC)CC1=O 114.4, H-O in O 118.6

COCNCCl + N -> NCNCCl + CO: ΔH 2.6 kcal/mol
  broken: C-O in COCNCCl 83.0, N-H in N 107.2
  formed: C-N in NCNCCl 82.9, O-H in CO 104.7